# Computed reaction thermochemistry (gas phase, 298.15 K, ±3 kJ/mol)

reaction: type; reaction enthalpy (kJ/mol); Gibbs energy of reaction (kJ/mol)
- [N-]=[N+]=CC(=O)CS + hydrogen cyanide, C#N → N#CC(O)(C=[N+]=[N-])CS: addition of hydrogen cyanide to the carbonyl group; -5.8; 42.5
- CC(=O)OCC=CN(C)C + hydrogen bromide, Br → CC(=O)OCC(Br)CN(C)C: addition of hydrogen bromide to the C=C bond; -50.3; -2.5
- CC(=O)CC(=O)C(=O)COc1ccccc1 + water, O → CC(O)(O)CC(=O)C(=O)COc1ccccc1: hydration of the carbonyl group; -22.1; 28.4
- CC(C)c1cccc(C=CCCO)c1 + hydrogen bromide, Br → CC(C)c1cccc(C(Br)CCCO)c1: addition of hydrogen bromide to the C=C bond; -56.6; -10.7